## Calculated conformers (gas phase, atoms numbered as in the SMILES, hydrogens last, machine-learned potential, ±0.4 kJ/mol)

### CS(=O)(=O)[C@H]1CC[C@H](CN)C[C@H]1N

conformer	shape	energy above the lowest (kJ/mol)
1	C1-S2-C5-C6 172°; C7-C8-C9-N10 175°; C8-C9-N10-H25 175°; C11-C12-N13-H30 176°; S2 on C5 equatorial; C9 on C8 equatorial; N13 on C12 axial; hydrogen bond N13-H···O3 2.15 Å	0.0
2	C1-S2-C5-C6 -39°; C7-C8-C9-N10 -61°; C8-C9-N10-H25 78°; C11-C12-N13-H30 -153°; S2 on C5 equatorial; C9 on C8 equatorial; N13 on C12 axial	0.2
3	C1-S2-C5-C6 171°; C7-C8-C9-N10 174°; C8-C9-N10-H25 -56°; C11-C12-N13-H30 -66°; S2 on C5 equatorial; C9 on C8 equatorial; N13 on C12 axial; hydrogen bond N13-H···O4 2.13 Å	2.6
4	C1-S2-C5-C6 77°; C7-C8-C9-N10 174°; C8-C9-N10-H25 -58°; C11-C12-N13-H30 -168°; S2 on C5 equatorial; C9 on C8 equatorial; N13 on C12 axial	3.1
5	C1-S2-C5-C6 76°; C7-C8-C9-N10 174°; C8-C9-N10-H25 71°; C11-C12-N13-H30 70°; S2 on C5 equatorial; C9 on C8 equatorial; N13 on C12 axial	4.5

### CS(=O)(=O)[C@H]1CC[C@@H](CN)C[C@H]1N

conformer	shape	energy above the lowest (kJ/mol)
1	C1-S2-C5-C6 161°; C7-C8-C9-N10 -177°; C8-C9-N10-H25 -77°; C11-C12-N13-H30 -43°; S2 on C5 axial; C9 on C8 equatorial; N13 on C12 equatorial	0.0
2	C1-S2-C5-C6 162°; C7-C8-C9-N10 -174°; C8-C9-N10-H25 55°; C11-C12-N13-H30 -161°; S2 on C5 axial; C9 on C8 equatorial; N13 on C12 equatorial	1.8
3	C1-S2-C5-C6 143°; C7-C8-C9-N10 -61°; C8-C9-N10-H25 76°; C11-C12-N13-H30 -176°; S2 on C5 axial; C9 on C8 equatorial; N13 on C12 equatorial	3.0
4	C1-S2-C5-C6 163°; C7-C8-C9-N10 71°; C8-C9-N10-H25 -178°; C11-C12-N13-H30 -159°; S2 on C5 axial; C9 on C8 equatorial; N13 on C12 equatorial	4.9
5	C1-S2-C5-C6 -92°; C7-C8-C9-N10 -175°; C8-C9-N10-H25 -172°; C11-C12-N13-H30 -69°; S2 on C5 axial; C9 on C8 equatorial; N13 on C12 equatorial	6.3

### CS(=O)(=O)[C@H]1CC[C@@H](CN)C[C@@H]1N

conformer	shape	energy above the lowest (kJ/mol)
1	C1-S2-C5-C6 67°; C7-C8-C9-N10 -64°; C8-C9-N10-H25 -73°; C11-C12-N13-H30 -44°; S2 on C5 axial; C9 on C8 equatorial; N13 on C12 axial	0.0
2	C1-S2-C5-C6 69°; C7-C8-C9-N10 -173°; C8-C9-N10-H25 66°; C11-C12-N13-H30 176°; hydrogen bond N13-H···O3 2.29 Å	1.6
3	C1-S2-C5-C6 68°; C7-C8-C9-N10 -58°; C8-C9-N10-H25 -68°; C11-C12-N13-H30 179°; hydrogen bond N13-H···O3 2.28 Å	2.3
4	C1-S2-C5-C6 70°; C7-C8-C9-N10 71°; C8-C9-N10-H25 -72°; C11-C12-N13-H30 175°; hydrogen bond N13-H···O3 2.24 Å	2.7
5	C1-S2-C5-C6 69°; C7-C8-C9-N10 -171°; C8-C9-N10-H25 -62°; C11-C12-N13-H30 179°; hydrogen bond N13-H···O3 2.26 Å	3.1

### CC(=O)Oc1ccc2nc[nH]c2c1

conformer	shape	energy above the lowest (kJ/mol)
1	C1-C2-O4-C5 179°; C2-O4-C5-C6 -130°	0.0
2	C1-C2-O4-C5 0°; C2-O4-C5-C6 -89°	15.4

### CN(C)c1c[nH]c(OC(F)(F)F)c1CNc1nnc[nH]1

conformer	shape	energy above the lowest (kJ/mol)
1	C1-N2-C4-C5 -105°; N6-C7-O8-C9 -89°; C7-O8-C9-F10 58°; C7-C13-C14-N15 -92°; C13-C14-N15-C16 -99°	0.0
2	C1-N2-C4-C5 10°; N6-C7-O8-C9 -88°; C7-O8-C9-F10 62°; C7-C13-C14-N15 -129°; C13-C14-N15-C16 -169°	6.6
3	C1-N2-C4-C5 -74°; N6-C7-O8-C9 -88°; C7-O8-C9-F10 -180°; C7-C13-C14-N15 113°; C13-C14-N15-C16 -51°	8.5
4	C1-N2-C4-C5 -10°; N6-C7-O8-C9 -96°; C7-O8-C9-F10 179°; C7-C13-C14-N15 133°; C13-C14-N15-C16 158°	9.6

### CC(C)(C)[C@]1(C(=O)O)CN1

conformer	shape	energy above the lowest (kJ/mol)
1	C1-C2-C5-C6 -167°; C2-C5-C6-O7 -36°; C5-C6-O8-H20 -5°; hydrogen bond O8-H···N10 1.88 Å	0.0
2	C1-C2-C5-C6 -173°; C2-C5-C6-O7 156°; C5-C6-O8-H20 -179°; hydrogen bond N10-H···O7 2.18 Å	0.8
3	C1-C2-C5-C6 -176°; C2-C5-C6-O7 -15°; C5-C6-O8-H20 178°	2.1
4	C1-C2-C5-C6 54°; C2-C5-C6-O7 13°; C5-C6-O8-H20 -176°	15.9
5	C1-C2-C5-C6 64°; C2-C5-C6-O7 138°; C5-C6-O8-H20 -2°; hydrogen bond N10-H···O7 2.15 Å	20.8